A distorted molecule, computed positions (Å), relaxed positions (Å), forces (eV/Å, ±0.009) and work on the way back, half of force times distance (eV). Atoms in the order of the SMILES, hydrogens last

## O=CCC(=O)SCc1cccs1

20
positions, relaxed positions, forces, work
O -1.28 1.51 -4.70 -1.28 1.51 -4.70 0.70 -0.61 0.25 0.00
C -1.04 1.67 -3.54 -1.04 1.67 -3.54 -2.13 2.62 0.60 0.00
C -0.07 1.13 -2.62 0.03 0.88 -2.80 3.31 -7.66 -6.32 1.69
C -0.48 0.46 -1.44 -0.48 0.46 -1.44 -1.08 0.82 2.23 0.00
O -0.92 1.25 -0.64 -0.92 1.25 -0.64 -0.86 -0.07 1.91 0.00
S -0.40 -1.28 -1.17 -0.40 -1.28 -1.17 0.16 0.14 -0.50 0.00
C -1.04 -1.34 0.53 -1.04 -1.34 0.53 0.01 0.14 0.01 0.00
C 0.00 -1.07 1.57 0.00 -1.07 1.57 0.01 0.00 0.01 0.00
C 0.32 0.13 2.14 0.32 0.13 2.14 0.00 0.03 0.01 0.00
C 1.39 0.03 3.07 1.39 0.03 3.07 -0.01 -0.03 -0.02 0.00
C 1.85 -1.25 3.19 1.85 -1.25 3.19 -0.02 0.00 -0.01 0.00
S 1.00 -2.33 2.17 1.00 -2.33 2.17 0.01 0.01 0.01 0.00
H -1.58 2.41 -2.93 -1.58 2.41 -2.93 -0.92 0.42 -0.46 0.00
H 0.35 0.04 -3.41 0.35 0.04 -3.41 -0.83 2.59 1.77 0.00
H 0.87 1.55 -2.62 0.87 1.55 -2.62 1.63 1.59 0.56 0.00
H -1.83 -0.59 0.59 -1.83 -0.59 0.59 -0.02 0.02 0.00 0.00
H -1.48 -2.33 0.64 -1.48 -2.33 0.64 0.02 0.00 -0.05 0.00
H -0.18 1.05 1.88 -0.18 1.05 1.88 0.00 -0.01 0.00 0.00
H 1.78 0.86 3.63 1.78 0.86 3.63 0.00 0.01 0.00 0.00
H 2.64 -1.62 3.83 2.64 -1.62 3.83 0.01 -0.01 0.01 0.00

Sum of the work: 1.69 eV. Energy above the relaxed shape: 2.15 eV